Geometry, calculated (gas phase, Å, at the energy minimum)

31
C8H18O4Si
H 0.323 0.604 3.502
O 1.521 1.554 -2.626
C -1.772 -0.648 -2.328
H 0.755 1.613 2.126
H -2.312 1.630 1.474
H 3.078 -0.334 -0.654
Si -0.734 -0.260 1.455
C -2.365 0.580 1.762
C 0.949 -0.671 -0.921
H -1.562 -2.575 1.293
O -0.551 1.249 -0.749
H -2.170 0.360 -2.444
H -2.535 -1.370 -2.604
H 0.149 -2.569 1.728
C -0.394 -0.115 -0.425
H 0.874 -0.892 -1.987
H -3.150 0.108 1.173
H 1.118 -1.624 -0.420
H 2.084 0.776 0.253
H -2.644 0.525 2.816
H -1.065 -2.203 2.949
H -0.916 -0.770 -2.996
C 0.610 0.581 2.449
H 3.534 2.552 -2.387
O -1.446 -0.916 -0.976
C -0.807 -2.071 1.897
H 1.566 0.060 2.386
O 3.514 1.892 -1.683
C 2.325 1.275 -1.768
H -0.129 1.421 -1.602
C 2.152 0.239 -0.695

Structure: CO[C@](O)(CCC(=O)O)[Si](C)(C)C